Electron affinities of radicals (computed, isolated molecules, 298.15 K, from a machine-learned potential, ±0.6 kcal/mol):

radical: anion | electron affinity (kcal/mol)
[CH2]C(=O)CNC(=O)c1cccc(S(C)(=O)=O)c1: [CH2-]C(=O)CNC(=O)c1cccc(S(C)(=O)=O)c1 | 61.7
CC(=O)[CH]NC(=O)c1cccc(S(C)(=O)=O)c1: CC(=O)[CH-]NC(=O)c1cccc(S(C)(=O)=O)c1 | 52.1
CC(=O)C[N]C(=O)c1cccc(S(C)(=O)=O)c1: CC(=O)C[N-]C(=O)c1cccc(S(C)(=O)=O)c1 | 84.9
[CH2]S(=O)(=O)c1cccc(C(=O)NCC(C)=O)c1: [CH2-]S(=O)(=O)c1cccc(C(=O)NCC(C)=O)c1 | 60.9
[O]S(=O)(=O)OCC(=O)O: O=C(O)COS(=O)(=O)[O-] | 124.2
C=CN1CCC(F)[CH]C1=O: C=CN1CCC(F)[CH-]C1=O | 54.1
O=C([N]C12CSCNC1CCN2)C1CC1: O=C([N-]C12CSCNC1CCN2)C1CC1 | 70.5
O=C(NC12CSCNC1CC[N]2)C1CC1: O=C(NC12CSCNC1CC[N-]2)C1CC1 | 37.9
O=C(NC12CSCNC1CCN2)[C]1CC1: O=C(NC12CSCNC1CCN2)[C-]1CC1 | 41.7
[C]#CCC(CBr)=NC: [C-]#CCC(CBr)=NC | 77.0
[S]COCCl: [S-]COCCl | 60.1
N#C[CH]NC(=O)C(CN)CBr: N#C[CH-]NC(=O)C(CN)CBr | 39.1
N#CC[N]C(=O)C(CN)CBr: N#CC[N-]C(=O)C(CN)CBr | 87.1
N#Cc1ccc([NH])cc1: N#Cc1ccc([NH-])cc1 | 57.2
CCC1CCOC[C]1C(=O)N(CO)c1ccccc1: CCC1CCOC[C-]1C(=O)N(CO)c1ccccc1 | 52.9
CCC1CCOCC1C(=O)N(C[O])c1ccccc1: CCC1CCOCC1C(=O)N(C[O-])c1ccccc1 | 67.4
[CH2]C(=O)NC1CCN(S(C)(=O)=O)C1: [CH2-]C(=O)NC1CCN(S(C)(=O)=O)C1 | 44.8
[CH2]S(=O)(=O)N1CCC(NC(C)=O)C1: [CH2-]S(=O)(=O)N1CCC(NC(C)=O)C1 | 61.8